# Reaction thermochemistry, calculated (gas phase, 298.15 K, machine-learned potential, ±0.03 eV)

reaction	type	reaction enthalpy (eV)
COC(=O)CC(=O)N(C)CS(C)(=O)=O + chlorine, ClCl = COC(=O)CC(=O)N(CCl)CS(C)(=O)=O + hydrogen chloride, Cl	chlorination of a saturated carbon	-1.314
COC(=O)CC(=O)N(C)CS(C)(=O)=O + methane, C = CCC(=O)OC + CN(C=O)CS(C)(=O)=O	exchange of groups with methane	0.241
COC(=O)CC(=O)N(C)CSC + chlorine, ClCl = COC(=O)CC(=O)N(CCl)CSC + hydrogen chloride, Cl	chlorination of a saturated carbon	-1.338
COC(=O)CC(=O)N(C)CSC + water, O = CNCSC + COC(=O)CC(=O)O	hydrolysis of the C(=O)-N bond	0.319
COC(=O)CN(C)C(=O)CC(=O)O + chlorine, ClCl = COC(=O)CN(C)C(=O)C(Cl)C(=O)O + hydrogen chloride, Cl	chlorination of a saturated carbon	-0.945
COC(=O)CN(C)C(=O)CC(=O)O + water, O = CNCC(=O)OC + malonic acid, O=C(O)CC(=O)O	hydrolysis of the C(=O)-N bond	0.376
COC(=O)CN(C)C(=O)CC(C)=O + hydrogen, [H][H] = COC(=O)CN(C)C(=O)CC(C)O	hydrogenation of the C=O bond	-0.705
COC(=O)CN(C)C(=O)CC(C)=O + water, O = CC(=O)CC(=O)O + CNCC(=O)OC	hydrolysis of the C(=O)-N bond	0.350
COC(=O)CN(C)C(=O)CC(C)C + chlorine, ClCl = COC(=O)CN(C)C(=O)CC(C)CCl + hydrogen chloride, Cl	chlorination of a saturated carbon	-1.274
COC(=O)CN(C)C(=O)CC(C)C + water, O = CC(C)CC(=O)O + CNCC(=O)OC	hydrolysis of the C(=O)-N bond	0.225
COC(=O)CN(C)C(=O)CC(N)=O + chlorine, ClCl = COC(=O)CN(C)C(=O)C(Cl)C(N)=O + hydrogen chloride, Cl	chlorination of a saturated carbon	-0.978
COC(=O)CN(C)C(=O)CC(N)=O + methane, C = CCC(=O)N(C)CC(=O)OC + formamide, NC=O	exchange of groups with methane	0.457
COC(=O)CN(C)C(=O)CC=O + hydrogen, [H][H] = COC(=O)CN(C)C(=O)CCO	hydrogenation of the C=O bond	-0.921
COC(=O)CN(C)C(=O)CC=O + hydrogen cyanide, C#N = COC(=O)CN(C)C(=O)CC(O)C#N	addition of hydrogen cyanide to the carbonyl group	-0.742
COC(=O)CN(C)C(=O)CCO + methane, C = CCC(=O)N(C)CC(=O)OC + methanol, CO	exchange of groups with methane	0.376
COC(=O)CN(C)C(=O)CCO + water, O = CN(CC(=O)O)C(=O)CCO + methanol, CO	hydrolysis of the C(=O)-O bond	0.225